# Reaction thermochemistry, calculated (gas phase, 298.15 K, machine-learned potential, ±0.7 kcal/mol)

| reaction | heat of reaction (kcal/mol) | Gibbs energy of reaction (kcal/mol) | log10 K |
| --- | --- | --- | --- |
| C[Si](C)(C)C(=CC(N)=O)C1CC1 + Br ⇌ C[Si](C)(C)C(Br)(CC(N)=O)C1CC1 | -16.1 | -3.9 | 2.8 |
| C[Si](C)(C)C(=CC(N)=O)C1CC1 + Cl ⇌ C[Si](C)(C)C(Cl)(CC(N)=O)C1CC1 | -14.0 | -1.9 | 1.4 |
| C[Si](C)(C)C(=CC(N)=O)C1CC1 + C ⇌ CC=C(C1CC1)[Si](C)(C)C + NC=O | 10.4 | 7.9 | -5.8 |
| C[Si](C)(C)C(=CC(N)=O)C1CC1 + ClCl ⇌ C[Si](C)(C)C(=CC(N)=O)C1CC1Cl + Cl | -28.8 | -27.9 | 20.5 |
| C[Si](C)(C)C(=CC(N)=O)C1CC1 + O ⇌ C[Si](C)(C)C(O)(CC(N)=O)C1CC1 | -9.3 | 2.9 | -2.1 |
| C[Si](C)(C)C(=CC(N)=O)C1CC1 + [H][H] ⇌ CC(C)C(=CC(N)=O)[Si](C)(C)C | -35.7 | -27.2 | 19.9 |
| C[Si](C)(C)C(=CC(N)=O)C1CC1 + O ⇌ C[Si](C)(C)C(=CC(=O)O)C1CC1 + N | 1.0 | 1.5 | -1.1 |
| C[Si](C)(C)C(=CC(N)=O)C1CC1 + O ⇌ C[Si](C)(C)C(C1CC1)C(O)C(N)=O | -8.9 | 3.4 | -2.5 |
| OC(CCl)C(O)Cc1ccco1 ⇌ OC(C=CCl)Cc1ccco1 + O | 14.1 | 2.6 | -1.9 |
| OC(CCl)C(O)Cc1ccco1 + C ⇌ CC(O)CCl + OCCc1ccco1 | 6.7 | 3.9 | -2.8 |
| OC(CCl)C(O)Cc1ccco1 + ClCl ⇌ OC(CCl)C(O)Cc1occc1Cl + Cl | -26.5 | -25.7 | 18.9 |
| OC(CCl)C(O)Cc1ccco1 + O[N+](=O)[O-] ⇌ O=[N+]([O-])c1ccoc1CC(O)C(O)CCl + O | -28.6 | -25.9 | 19.0 |
| OC(CCl)C(O)Cc1ccco1 ⇌ C=C(O)C(O)Cc1ccco1 + Cl | 11.6 | 1.0 | -0.7 |
| OC(CCl)C(O)Cc1ccco1 ⇌ O=C(Cc1ccco1)C(O)CCl + [H][H] | 17.1 | 8.3 | -6.0 |
| OC(CCl)C(O)Cc1ccco1 + ClCl ⇌ OC(CCl)C(O)Cc1ccc(Cl)o1 + Cl | -26.2 | -25.3 | 18.6 |
| OC(CCl)C(O)Cc1ccco1 + O ⇌ OCC(O)C(O)Cc1ccco1 + Cl | 4.9 | 5.9 | -4.3 |
| C=CC=NCOC + ClCl ⇌ C=CC=NC(Cl)OC + Cl | -32.8 | -32.7 | 23.9 |
| C=CC=NCOC + C ⇌ C=C + CC=NCOC | 7.6 | 6.4 | -4.7 |
| C=CC=NCOC + Cl ⇌ COCN=CCCCl | -12.1 | -2.1 | 1.5 |
| C=CC=NCOC + Br ⇌ COCN=CCCBr | -14.2 | -4.1 | 3.0 |
| C=CC=NCOC + [H][H] ⇌ CCC=NCOC | -27.5 | -19.3 | 14.1 |
| C=CC=NCOC + Cl ⇌ COCN=CC(C)Cl | -13.1 | -2.9 | 2.1 |
| C=CC=NCOC + ClCl ⇌ C=CC=NCOCCl + Cl | -31.8 | -31.4 | 23.0 |
| C=CC=NCOC + C ⇌ C=CC + C=NCOC | 10.6 | 8.7 | -6.4 |